Computed conformers (isolated molecules, atoms numbered as in the SMILES, hydrogens last, ±0.4 kJ/mol):

CC[C@H](O)/C=C/c1ccc(C)cc1:

conformer: shape, relative energy (kJ/mol)
1: C1-C2-C3-O4 -173°; C2-C3-O4-H20 -173°; C2-C3-C5-C6 -123°; C5-C6-C7-C8 170°, 0.00
2: C1-C2-C3-O4 -61°; C2-C3-O4-H20 -175°; C2-C3-C5-C6 -123°; C5-C6-C7-C8 -8°, 0.32
3: C1-C2-C3-O4 -60°; C2-C3-O4-H20 -174°; C2-C3-C5-C6 -122°; C5-C6-C7-C8 -175°, 0.38
4: C1-C2-C3-O4 -63°; C2-C3-O4-H20 178°; C2-C3-C5-C6 109°; C5-C6-C7-C8 -7°, 2.74
5: C1-C2-C3-O4 63°; C2-C3-O4-H20 -175°; C2-C3-C5-C6 -119°; C5-C6-C7-C8 -13°, 3.29

CC[C@H](O)/C=C\c1ccc(C)cc1:

1: C1-C2-C3-O4 -63°; C2-C3-O4-H20 179°; C2-C3-C5-C6 -114°; C5-C6-C7-C8 -141°, 0.00
2: C1-C2-C3-O4 -59°; C2-C3-O4-H20 -79°; C2-C3-C5-C6 -147°; C5-C6-C7-C8 -33°, 2.31
3: C1-C2-C3-O4 -172°; C2-C3-O4-H20 -163°; C2-C3-C5-C6 -133°; C5-C6-C7-C8 -41°, 2.41
4: C1-C2-C3-O4 -60°; C2-C3-O4-H20 -158°; C2-C3-C5-C6 -136°; C5-C6-C7-C8 -37°, 2.73
5: C1-C2-C3-O4 63°; C2-C3-O4-H20 -179°; C2-C3-C5-C6 -111°; C5-C6-C7-C8 -143°, 3.05